Bond dissociation enthalpy by substituent, calculated (gas phase, 298.15 K, machine-learned potential, ±0.5 kcal/mol):

substituent: molecule, product, bond dissociation enthalpy (kcal/mol)
ethynyl: C#CCCC(C)C1CC1, C#CC[CH2] + C[CH]C1CC1, 87.9
H: CCC(C)C1CC1, [CH2]C + C[CH]C1CC1, 85.4
nitro: CC(CC[N+](=O)[O-])C1CC1, C[CH]C1CC1 + [CH2]C[N+](=O)[O-], 88.9
tert-butyl: CC(CCC(C)(C)C)C1CC1, C[CH]C1CC1 + [CH2]CC(C)(C)C, 85.3
acetyl: CC(=O)CCC(C)C1CC1, [CH2]CC(C)=O + C[CH]C1CC1, 86.8

mercapto: Sc1cc2cccc(S)c2[nH]1, Sc1cc2[c]ccc(S)c2[nH]1 + [H], 113.4
formyl: O=Cc1cc2cccc(S)c2[nH]1, O=Cc1cc2[c]ccc(S)c2[nH]1 + [H], 113.6
nitro: O=[N+]([O-])c1cc2cccc(S)c2[nH]1, O=[N+]([O-])c1cc2[c]ccc(S)c2[nH]1 + [H], 113.9
methylsulfonyl: CS(=O)(=O)c1cc2cccc(S)c2[nH]1, CS(=O)(=O)c1cc2[c]ccc(S)c2[nH]1 + [H], 113.8
chloro: Sc1cccc2cc(Cl)[nH]c12, Sc1cc[c]c2cc(Cl)[nH]c12 + [H], 113.5

fluoromethyl: O=C(O)CC(=O)OCF, [CH2]C(=O)O + O=[C]OCF, 86.9
chloromethyl: O=C(O)CC(=O)OCCl, [CH2]C(=O)O + O=[C]OCCl, 87.6
difluoromethyl: O=C(O)CC(=O)OC(F)F, [CH2]C(=O)O + O=[C]OC(F)F, 87.6
formyl: O=COC(=O)CC(=O)O, O=[C]OC=O + [CH2]C(=O)O, 86.2
trifluoromethyl: O=C(O)CC(=O)OC(F)(F)F, [CH2]C(=O)O + O=[C]OC(F)(F)F, 86.2